Conformers (computed, gas phase, atoms numbered as in the SMILES, hydrogens last, ±0.004 eV)

**N#CN1CCCCC1**

conformer	shape	ΔE (eV)
1	differs in other angles	0.000
2	differs in other angles	0.010
3	differs in other angles	0.278

**NC(=O)C1CCN(C(=O)O)CC1**

conformer	shape	ΔE (eV)
1	H13-N1-C2-O3 5°; N1-C2-C4-C5 -135°; C6-N7-C8-O9 -170°; N7-C8-O10-H20 179°	0.000
2	H13-N1-C2-O3 -169°; N1-C2-C4-C5 55°; C6-N7-C8-O9 10°; N7-C8-O10-H20 -178°	0.016
3	H13-N1-C2-O3 167°; N1-C2-C4-C5 180°; C6-N7-C8-O9 10°; N7-C8-O10-H20 -177°	0.029
4	H13-N1-C2-O3 6°; N1-C2-C4-C5 61°; C6-N7-C8-O9 9°; N7-C8-O10-H20 -178°	0.043
5	H13-N1-C2-O3 -4°; N1-C2-C4-C5 157°; C6-N7-C8-O9 179°; N7-C8-O10-H20 -179°	0.168

**NC(=O)C1CCN(C(N)=O)CC1**

conformer	shape	ΔE (eV)
1	H13-N1-C2-O3 179°; N1-C2-C4-C5 107°; C6-N7-C8-N9 -174°; N7-C8-N9-H20 -167°	0.000
2	H13-N1-C2-O3 174°; N1-C2-C4-C5 92°; C6-N7-C8-N9 172°; N7-C8-N9-H20 167°	0.002
3	H13-N1-C2-O3 -170°; N1-C2-C4-C5 -177°; C6-N7-C8-N9 5°; N7-C8-N9-H20 -38°	0.023
4	H13-N1-C2-O3 178°; N1-C2-C4-C5 3°; C6-N7-C8-N9 -173°; N7-C8-N9-H20 -166°	0.025

**NC(=O)C1CCN(Cc2ccccc2)CC1**

conformer	shape	ΔE (eV)
1	H17-N1-C2-O3 -178°; N1-C2-C4-C5 -123°; C6-N7-C8-C9 -169°; N7-C8-C9-C10 -137°; C2 on C4 equatorial; C8 on N7 equatorial	0.000
2	H17-N1-C2-O3 176°; N1-C2-C4-C5 -129°; C6-N7-C8-C9 -169°; N7-C8-C9-C10 -136°; C2 on C4 equatorial; C8 on N7 equatorial	0.000
3	H17-N1-C2-O3 6°; N1-C2-C4-C5 65°; C6-N7-C8-C9 -66°; N7-C8-C9-C10 -50°; C2 on C4 equatorial; C8 on N7 equatorial	0.039
4	H17-N1-C2-O3 -6°; N1-C2-C4-C5 66°; C6-N7-C8-C9 -172°; N7-C8-C9-C10 -126°; C2 on C4 equatorial; C8 on N7 equatorial	0.040
5	H17-N1-C2-O3 180°; N1-C2-C4-C5 -125°; C6-N7-C8-C9 63°; N7-C8-C9-C10 90°; C2 on C4 equatorial; C8 on N7 equatorial	0.050